Reaction thermochemistry (calculated, isolated molecules, 298.15 K, machine-learned potential, ±0.9 kcal/mol)

reaction	heat of reaction (kcal/mol)	ΔG (kcal/mol)	log10 K
NC(=O)c1cccc(OP(=O)(O)O)c1 + O[N+](=O)[O-] (nitric acid) → NC(=O)c1ccc([N+](=O)[O-])c(OP(=O)(O)O)c1 + O (water)	-24.7	-22.3	16.4
NCc1cccc(OP(=O)(O)O)c1 + O[N+](=O)[O-] (nitric acid) → NCc1cc(OP(=O)(O)O)cc([N+](=O)[O-])c1 + O (water)	-29.6	-27.9	20.4